Conformers of CC(=O)N[C@@H](OC[Si](C)(C)C1CCC1)[C@@]1([Si](C)(C)C)CCSCO1 (computed, isolated molecules, atoms numbered as in the SMILES, hydrogens last, machine-learned potential, ±0.004 eV)

conformer: shape | relative energy (eV)
1: C1-C2-N4-C5 177°; C2-N4-C5-O6 108°; N4-C5-O6-C7 -69°; C5-O6-C7-Si8 179°; O6-C7-Si8-C9 173° | 0.000
2: C1-C2-N4-C5 178°; C2-N4-C5-O6 108°; N4-C5-O6-C7 -71°; C5-O6-C7-Si8 167°; O6-C7-Si8-C9 -66° | 0.029
3: C1-C2-N4-C5 -177°; C2-N4-C5-O6 115°; N4-C5-O6-C7 -71°; C5-O6-C7-Si8 -154°; O6-C7-Si8-C9 177°; C5 on C15 axial; Si16 on C15 equatorial | 0.089
4: C1-C2-N4-C5 0°; C2-N4-C5-O6 106°; N4-C5-O6-C7 -65°; C5-O6-C7-Si8 176°; O6-C7-Si8-C9 -52° | 0.173
5: C1-C2-N4-C5 180°; C2-N4-C5-O6 111°; N4-C5-O6-C7 -133°; C5-O6-C7-Si8 91°; O6-C7-Si8-C9 154° | 0.219